A relaxed molecule: calculated positions (Å); atoms in the order of the SMILES, hydrogens last

{"atoms": ["F", "C", "F", "F", "C", "C", "C", "Br", "C", "C", "O", "H", "H", "H", "H", "H", "H", "H", "H"],
 "positions": [[2.792, 1.087, -1.52], [2.476, 1.632, -0.337], [3.251, 1.042, 0.583], [2.831, 2.92, -0.388], [1.016, 1.48, -0.02], [0.59, 0.022, 0.038], [-0.882, -0.155, 0.35], [-1.299, 0.476, 2.154], [-1.299, -1.592, 0.268], [-2.618, -1.96, -0.227], [-1.461, -2.066, -1.07], [0.463, 2.015, -0.792], [0.839, 1.978, 0.932], [1.182, -0.515, 0.781], [0.764, -0.453, -0.93], [-1.503, 0.442, -0.315], [-0.774, -2.271, 0.931], [-3.312, -1.176, -0.503], [-3.053, -2.906, 0.066]]}

Bonds of each atom but hydrogen, with their lengths:
F1: C2 1.340
C2: F1 1.340, F3 1.340, F4 1.337, C5 1.502
F3: C2 1.340
F4: C2 1.337
C5: C2 1.502, C6 1.520, H12 1.090, H13 1.089
C6: C5 1.520, C7 1.515, H14 1.091, H15 1.092
C7: C6 1.515, Br8 1.956, C9 1.499, H16 1.088
Br8: C7 1.956
C9: C7 1.499, C10 1.456, O11 1.429, H17 1.085
C10: C9 1.456, O11 1.435, H18 1.083, H19 1.082
O11: C9 1.429, C10 1.435

C7 [C@H]: H16, Br8, C9 anticlockwise seen from C6

SMILES: FC(F)(F)CC[C@H](Br)[C@H]1CO1